Torsional energies, computed (gas phase, the rest relaxed at each angle, atoms numbered as in the SMILES, hydrogens last, ±0.4 kJ/mol)

C[S@@](=O)c1cccc2ccccc12:

C1-S2-C4-C5 angle (degrees)  relative energy (kJ/mol)
0                            18.9
15                           19.3
30                           21.3
45                           23.3
60                           20.9
75                           15.3
90                           9.6
105                          6.7
120                          9.4
135                          19.5
150                          34.3
165                          45.0
180                          49.6
195                          45.2
210                          31.9
225                          16.4
240                          4.2
255                          0.0
270                          2.0
285                          7.1
300                          13.1
315                          18.5
330                          20.7
345                          20.0

C[C@@H](F)Oc1ccccc1:

C1-C2-O4-C5 angle (degrees)  relative energy (kJ/mol)
0                            25.2
15                           28.3
30                           27.6
45                           24.2
60                           20.0
75                           16.7
90                           15.3
105                          21.4
120                          14.1
135                          8.0
150                          2.3
165                          0.0
180                          2.5
195                          9.0
210                          18.2
225                          29.8
240                          32.7
255                          30.1
270                          24.4
285                          17.9
300                          12.5
315                          10.0
330                          13.1
345                          19.4

O=C1NC[C@@H]1O:

C4-C5-O6-H11 angle (degrees)  relative energy (kJ/mol)
0                             15.2
15                            16.7
30                            16.3
45                            14.4
60                            11.9
75                            9.8
90                            8.6
105                           8.2
120                           8.0
135                           7.2
150                           5.5
165                           3.3
180                           1.4
195                           0.2
210                           0.0
225                           0.5
240                           1.5
255                           2.5
270                           3.1
285                           3.2
300                           3.8
315                           5.5
330                           8.4
345                           12.0